Conformers (computed, isolated molecules, atoms numbered as in the SMILES, hydrogens last, ±0.4 kJ/mol)

**O=S(=O)(N[C@H]1OCC[C@H]2NCCCC[C@H]21)c1nnnc2ncoc12**

| conformer | shape | relative energy (kJ/mol) |
| --- | --- | --- |
| 1 | O1-S2-N4-C5 39°; S2-N4-C5-O6 68°; O1-S2-C16-N17 3°; hydrogen bond N4-H···N10 2.15 Å | 0.0 |
| 2 | O1-S2-N4-C5 -168°; S2-N4-C5-O6 88°; O1-S2-C16-N17 -166°; N4 on C5 equatorial; N10 on C9 equatorial; C14 on C15 axial | 1.5 |
| 3 | O1-S2-N4-C5 -34°; S2-N4-C5-O6 128°; O1-S2-C16-N17 143°; N4 on C5 equatorial; N10 on C9 equatorial; C14 on C15 axial | 6.1 |
| 4 | O1-S2-N4-C5 -162°; S2-N4-C5-O6 108°; O1-S2-C16-N17 -151°; N4 on C5 equatorial; N10 on C9 equatorial; C14 on C15 axial | 6.5 |
| 5 | O1-S2-N4-C5 -168°; S2-N4-C5-O6 89°; O1-S2-C16-N17 -169°; N4 on C5 equatorial; N10 on C9 equatorial; C14 on C15 axial | 7.5 |

**O=S(=O)(N[C@H]1OCC[C@H]2NCCCC[C@@H]21)c1nnnc2ncoc12**

| conformer | shape | relative energy (kJ/mol) |
| --- | --- | --- |
| 1 | O1-S2-N4-C5 -14°; S2-N4-C5-O6 89°; O1-S2-C16-N17 67°; N4 on C5 equatorial; N10 on C9 equatorial; C14 on C15 equatorial | 0.0 |
| 2 | O1-S2-N4-C5 -59°; S2-N4-C5-O6 -73°; O1-S2-C16-N17 -170°; N4 on C5 equatorial; N10 on C9 equatorial; C14 on C15 equatorial | 0.7 |
| 3 | O1-S2-N4-C5 174°; S2-N4-C5-O6 67°; O1-S2-C16-N17 61°; N4 on C5 equatorial; N10 on C9 equatorial; C14 on C15 equatorial | 4.6 |
| 4 | O1-S2-N4-C5 -8°; S2-N4-C5-O6 81°; O1-S2-C16-N17 62°; N4 on C5 equatorial; N10 on C9 equatorial; C14 on C15 equatorial | 4.9 |

**O=S(=O)(N[C@H]1OCC[C@@H]2NCCCC[C@H]12)c1nnnc2ncoc12**

| conformer | shape | relative energy (kJ/mol) |
| --- | --- | --- |
| 1 | O1-S2-N4-C5 41°; S2-N4-C5-O6 71°; O1-S2-C16-N17 -167°; N4 on C5 axial; N10 on C9 equatorial; C14 on C15 axial | 0.0 |
| 2 | O1-S2-N4-C5 42°; S2-N4-C5-O6 61°; O1-S2-C16-N17 -160° | 0.2 |
| 3 | O1-S2-N4-C5 175°; S2-N4-C5-O6 76°; O1-S2-C16-N17 58° | 3.2 |
| 4 | O1-S2-N4-C5 -149°; S2-N4-C5-O6 85°; O1-S2-C16-N17 -164°; N4 on C5 equatorial; N10 on C9 axial; C14 on C15 equatorial | 6.4 |
| 5 | O1-S2-N4-C5 -18°; S2-N4-C5-O6 101°; O1-S2-C16-N17 156° | 9.6 |

**O=S(=O)(N[C@H]1OCC[C@@H]2NCCCC[C@@H]12)c1nnnc2ncoc12**

| conformer | shape | relative energy (kJ/mol) |
| --- | --- | --- |
| 1 | O1-S2-N4-C5 175°; S2-N4-C5-O6 72°; O1-S2-C16-N17 58°; N4 on C5 axial; N10 on C9 equatorial; C14 on C15 equatorial | 0.0 |
| 2 | O1-S2-N4-C5 -174°; S2-N4-C5-O6 80°; O1-S2-C16-N17 -140°; N4 on C5 axial; N10 on C9 equatorial; C14 on C15 equatorial | 15.9 |
| 3 | O1-S2-N4-C5 174°; S2-N4-C5-O6 66°; O1-S2-C16-N17 66° | 19.0 |
| 4 | O1-S2-N4-C5 41°; S2-N4-C5-O6 71°; O1-S2-C16-N17 -166° | 22.2 |
| 5 | O1-S2-N4-C5 -170°; S2-N4-C5-O6 99°; O1-S2-C16-N17 -171° | 23.9 |